# Calculated electron affinities of radicals (isolated molecules, 298.15 K, from a machine-learned potential, ±2 kJ/mol)

radical: anion, electron affinity (kJ/mol)
CP(C)c1nc2c([nH]1)N[C](C(=O)Cn1cccc1Br)C2: CP(C)c1nc2c([nH]1)N[C-](C(=O)Cn1cccc1Br)C2, 164
CP(C)c1nc2c([nH]1)[N]C(C(=O)Cn1cccc1Br)C2: CP(C)c1nc2c([nH]1)[N-]C(C(=O)Cn1cccc1Br)C2, 174
[CH2]C(=O)c1cccc(OCC(C)(C)C)c1: [CH2-]C(=O)c1cccc(OCC(C)(C)C)c1, 203
O=C1OCC(CO)[C]1Cl: O=C1OCC(CO)[C-]1Cl, 220
CP(C)C1=NC2=C([N]1)NC(C(=O)Cn1cccc1Br)C2: CP(C)c1nc2c([n-]1)NC(C(=O)Cn1cccc1Br)C2, 241
[O]CC1COC(=O)C1Cl: O=C1OCC(C[O-])C1Cl, 272
CCc1cc(SC)cc([O])n1: CCc1cc(SC)cc([O-])n1, 272
CP(C)c1nc2c([nH]1)NC(C(=O)[CH]n1cccc1Br)C2: CP(C)c1nc2c([nH]1)NC(C(=O)[CH-]n1cccc1Br)C2, 274
CSc1cccc(C(=O)[CH]C=O)c1: CSc1cccc(C(=O)[CH-]C=O)c1, 299
[C]#CCC(C)(C)F: [C-]#CCC(C)(C)F, 304